**Bonds broken and formed (calculated, gas phase, 298.15 K, bond dissociation enthalpies in kcal/mol, ±0.6 kcal/mol)**

OC1CC1C=CS + hydrogen bromide (Br) -> OC1CC1Br + C=CS
Broken: C-C in OC1CC1C=CS 111.3, Br-H in hydrogen bromide (Br) 87.2
Formed: C-Br in OC1CC1Br 77.5, C-H in C=CS 111.3
ΔH = 198.5 - 188.8 = 9.7 kcal/mol

OC=CC1CC1c1ccc(F)cc1 + hydrogen chloride (Cl) -> OC=CC1CC1Cl + fluorobenzene (Fc1ccccc1)
Broken: C-C in OC=CC1CC1c1ccc(F)cc1 112.9, Cl-H in hydrogen chloride (Cl) 103.0
Formed: C-Cl in OC=CC1CC1Cl 92.2, C-H in fluorobenzene (Fc1ccccc1) 113.7
ΔH = 215.9 - 205.9 = 10.0 kcal/mol

OCCC1CC1C=CC(F)(F)F + ammonia (N) -> NC=CC(F)(F)F + (2-hydroxyethyl)cyclopropane (OCCC1CC1)
Broken: C-C in OCCC1CC1C=CC(F)(F)F 113.9, N-H in ammonia (N) 107.2
Formed: C-N in NC=CC(F)(F)F 106.4, C-H in (2-hydroxyethyl)cyclopropane (OCCC1CC1) 108.8
ΔH = 221.1 - 215.2 = 5.9 kcal/mol